# Calculated reaction enthalpies from bond strengths (gas phase, 298.15 K, bond dissociation enthalpies in kJ/mol, ±2 kJ/mol)

Brc1csc(-c2ccccc2)n1 + N -> Nc1csc(-c2ccccc2)n1 + Br: ΔH -20.7 kJ/mol
  broken: C-Br in Brc1csc(-c2ccccc2)n1 343.4, N-H in N 448.6
  formed: C-N in Nc1csc(-c2ccccc2)n1 448.0, Br-H in Br 364.7